# Bond dissociation enthalpies, calculated (gas phase, 298.15 K, ±0.5 kcal/mol)

## CC(Cl)CCCO

| bond | radicals formed | bond dissociation enthalpy (kcal/mol) |
| --- | --- | --- |
| C-C | [CH3] (methyl radical) + OCCC[CH]Cl | 88.7 |
| C-Cl | C[CH]CCCO + [Cl] (chlorine atom) | 86.1 |
| C-C | C[CH]Cl + [CH2]CCO | 88.7 |
| C-C | [CH2]C(C)Cl + [CH2]CO | 89.9 |
| C-C | [CH2]CC(C)Cl + [CH2]O | 86.9 |
| C-O | [CH2]CCC(C)Cl + [OH] (hydroxyl radical) | 94.4 |
| C-H | [CH2]C(Cl)CCCO + [H] (hydrogen atom) | 101.7 |
| C-H | C[C](Cl)CCCO + [H] (hydrogen atom) | 96.2 |
| C-H | CC(Cl)[CH]CCO + [H] (hydrogen atom) | 98.6 |
| C-H | CC(Cl)C[CH]CO + [H] (hydrogen atom) | 99.5 |
| C-H | CC(Cl)CC[CH]O + [H] (hydrogen atom) | 95.0 |
| O-H | CC(Cl)CCC[O] + [H] (hydrogen atom) | 105.1 |

## CC(=O)Nc1cccnc1C(F)(F)F

| bond | radicals formed | bond dissociation enthalpy (kcal/mol) |
| --- | --- | --- |
| C-C | [CH3] (methyl radical) + O=[C]Nc1cccnc1C(F)(F)F | 89.3 |
| C-N | C[C]=O (acetyl radical) + [NH]c1cccnc1C(F)(F)F | 85.4 |
| C-N | CC([NH])=O + FC(F)(F)c1[c]cccn1 | 110.2 |
| C-C | CC(=O)Nc1[c]nccc1 + F[C](F)F | 101.6 |
| C-F | CC(=O)Nc1cccnc1[C](F)F + [F] (fluorine atom) | 119.6 |
| C-H | [CH2]C(=O)Nc1cccnc1C(F)(F)F + [H] (hydrogen atom) | 98.1 |
| N-H | CC(=O)[N]c1cccnc1C(F)(F)F + [H] (hydrogen atom) | 100.4 |
| C-H | CC(=O)Nc1[c]ccnc1C(F)(F)F + [H] (hydrogen atom) | 112.7 |
| C-H | CC(=O)Nc1c[c]cnc1C(F)(F)F + [H] (hydrogen atom) | 113.4 |
| C-H | CC(=O)Nc1cc[c]nc1C(F)(F)F + [H] (hydrogen atom) | 109.1 |

## CN(CN)C(=O)CCO

| bond | radicals formed | bond dissociation enthalpy (kcal/mol) |
| --- | --- | --- |
| C-N | [CH3] (methyl radical) + NC[N]C(=O)CCO | 89.4 |
| C-N | C[N]C(=O)CCO + [CH2]N | 86.1 |
| C-N | [CH2]N(C)C(=O)CCO + [NH2] (amino radical) | 80.5 |
| C-N | C[N]CN + O=[C]CCO | 92.2 |
| C-C | CN([C]=O)CN + [CH2]CO | 88.6 |
| C-C | [CH2]C(=O)N(C)CN + [CH2]O | 86.4 |
| C-O | [CH2]CC(=O)N(C)CN + [OH] (hydroxyl radical) | 97.2 |
| C-H | [CH2]N(CN)C(=O)CCO + [H] (hydrogen atom) | 91.2 |
| C-H | CN([CH]N)C(=O)CCO + [H] (hydrogen atom) | 91.4 |
| N-H | CN(C[NH])C(=O)CCO + [H] (hydrogen atom) | 101.2 |
| C-H | CN(CN)C(=O)[CH]CO + [H] (hydrogen atom) | 96.5 |
| C-H | CN(CN)C(=O)C[CH]O + [H] (hydrogen atom) | 94.3 |
| O-H | CN(CN)C(=O)CC[O] + [H] (hydrogen atom) | 107.4 |

## CCOC1OCCC1SCc1cnc(O)nn1

| bond | radicals formed | bond dissociation enthalpy (kcal/mol) |
| --- | --- | --- |
| C-C | [CH3] (methyl radical) + [CH2]OC1OCCC1SCc1cnc(O)nn1 | 89.1 |
| C-O | [CH2]C (ethyl radical) + [O]C1OCCC1SCc1cnc(O)nn1 | 87.3 |
| C-O | CC[O] + Oc1ncc(CSC2[CH]OCC2)nn1 | 87.9 |
| C-S | CCOC1[CH]CCO1 + Oc1ncc(C[S])nn1 | 75.1 |
| C-S | CCOC1OCCC1[S] + [CH2]c1cnc(O)nn1 | 65.1 |
| C-C | [CH2]SC1CCOC1OCC + Oc1nc[c]nn1 | 96.2 |
| C-O | CCOC1OCCC1SCc1cn[c]nn1 + [OH] (hydroxyl radical) | 117.6 |
| C-H | [CH2]COC1OCCC1SCc1cnc(O)nn1 + [H] (hydrogen atom) | 102.3 |
| C-H | C[CH]OC1OCCC1SCc1cnc(O)nn1 + [H] (hydrogen atom) | 96.2 |
| C-H | CCO[C]1OCCC1SCc1cnc(O)nn1 + [H] (hydrogen atom) | 95.6 |
| C-H | CCOC1O[CH]CC1SCc1cnc(O)nn1 + [H] (hydrogen atom) | 95.1 |
| C-H | CCOC1OC[CH]C1SCc1cnc(O)nn1 + [H] (hydrogen atom) | 97.5 |
| C-H | CCOC1OCC[C]1SCc1cnc(O)nn1 + [H] (hydrogen atom) | 92.1 |
| C-H | CCOC1OCCC1S[CH]c1cnc(O)nn1 + [H] (hydrogen atom) | 85.7 |
| C-H | CCOC1OCCC1SCc1[c]nc(O)nn1 + [H] (hydrogen atom) | 106.2 |
| O-H | CCOC1OCCC1SCc1cnc([O])nn1 + [H] (hydrogen atom) | 95.0 |

## CC(C)(C)CCC(F)CCl

| bond | radicals formed | bond dissociation enthalpy (kcal/mol) |
| --- | --- | --- |
| C-C | [CH3] (methyl radical) + C[C](C)CCC(F)CCl | 87.0 |
| C-C | C[C](C)C (tert-butyl radical) + [CH2]CC(F)CCl | 86.2 |
| C-C | [CH2]C(C)(C)C + [CH2]C(F)CCl | 90.9 |
| C-C | [CH2]CC(C)(C)C + F[CH]CCl | 90.3 |
| C-F | CC(C)(C)CC[CH]CCl + [F] (fluorine atom) | 112.5 |
| C-C | CC(C)(C)CC[CH]F + [CH2]Cl | 89.7 |
| C-Cl | [CH2]C(F)CCC(C)(C)C + [Cl] (chlorine atom) | 84.8 |
| C-H | [CH2]C(C)(C)CCC(F)CCl + [H] (hydrogen atom) | 101.9 |
| C-H | CC(C)(C)[CH]CC(F)CCl + [H] (hydrogen atom) | 99.5 |
| C-H | CC(C)(C)C[CH]C(F)CCl + [H] (hydrogen atom) | 99.3 |
| C-H | CC(C)(C)CC[C](F)CCl + [H] (hydrogen atom) | 96.4 |
| C-H | CC(C)(C)CCC(F)[CH]Cl + [H] (hydrogen atom) | 98.3 |

## C=CC(=O)CC(C)(C)C

| bond | radicals formed | bond dissociation enthalpy (kcal/mol) |
| --- | --- | --- |
| C-C | [CH]=C (vinyl radical) + CC(C)(C)C[C]=O | 93.8 |
| C-C | C=C[C]=O + [CH2]C(C)(C)C | 83.1 |
| C-C | [CH2]C(=O)C=C + C[C](C)C (tert-butyl radical) | 80.5 |
| C-C | C=CC(=O)C[C](C)C + [CH3] (methyl radical) | 86.0 |
| C-H | [CH]=CC(=O)CC(C)(C)C + [H] (hydrogen atom) | 110.3 |
| C-H | C=[C]C(=O)CC(C)(C)C + [H] (hydrogen atom) | 107.4 |
| C-H | C=CC(=O)[CH]C(C)(C)C + [H] (hydrogen atom) | 91.6 |
| C-H | [CH2]C(C)(C)CC(=O)C=C + [H] (hydrogen atom) | 102.4 |

## NCC(c1ccc(NN)cc1)C1(C(F)F)CCN1

| bond | radicals formed | bond dissociation enthalpy (kcal/mol) |
| --- | --- | --- |
| C-N | [NH2] (amino radical) + [CH2]C(c1ccc(NN)cc1)C1(C(F)F)CCN1 | 85.3 |
| C-C | [CH2]N + NNc1ccc([CH]C2(C(F)F)CCN2)cc1 | 70.5 |
| C-C | NC[CH]C1(C(F)F)CCN1 + NNc1cc[c]cc1 | 103.2 |
| C-N | NCC(c1cc[c]cc1)C1(C(F)F)CCN1 + [NH]N | 84.4 |
| N-N | [NH]c1ccc(C(CN)C2(C(F)F)CCN2)cc1 + [NH2] (amino radical) | 54.0 |
| C-C | NC[CH]c1ccc(NN)cc1 + FC(F)[C]1CCN1 | 73.9 |
| C-C | NCC([C]1CCN1)c1ccc(NN)cc1 + F[CH]F | 88.9 |
| C-F | NCC(c1ccc(NN)cc1)C1([CH]F)CCN1 + [F] (fluorine atom) | 121.4 |
| N-H | [NH]CC(c1ccc(NN)cc1)C1(C(F)F)CCN1 + [H] (hydrogen atom) | 100.3 |
| C-H | N[CH]C(c1ccc(NN)cc1)C1(C(F)F)CCN1 + [H] (hydrogen atom) | 92.3 |
| C-H | NC[C](c1ccc(NN)cc1)C1(C(F)F)CCN1 + [H] (hydrogen atom) | 91.3 |
| C-H | NCC(c1[c]cc(NN)cc1)C1(C(F)F)CCN1 + [H] (hydrogen atom) | 111.6 |
| C-H | NCC(c1c[c]c(NN)cc1)C1(C(F)F)CCN1 + [H] (hydrogen atom) | 113.2 |
| N-H | NCC(c1ccc([N]N)cc1)C1(C(F)F)CCN1 + [H] (hydrogen atom) | 77.1 |
| N-H | [NH]Nc1ccc(C(CN)C2(C(F)F)CCN2)cc1 + [H] (hydrogen atom) | 80.4 |
| C-H | NCC(c1ccc(NN)cc1)C1([C](F)F)CCN1 + [H] (hydrogen atom) | 101.5 |
| C-H | NCC(c1ccc(NN)cc1)C1(C(F)F)[CH]CN1 + [H] (hydrogen atom) | 101.4 |
| C-H | NCC(c1ccc(NN)cc1)C1(C(F)F)C[CH]N1 + [H] (hydrogen atom) | 95.5 |
| N-H | NCC(c1ccc(NN)cc1)C1(C(F)F)CC[N]1 + [H] (hydrogen atom) | 95.1 |

## C=CCC1CCC=CC1Cl

| bond | radicals formed | bond dissociation enthalpy (kcal/mol) |
| --- | --- | --- |
| C-C | [CH]=C (vinyl radical) + [CH2]C1CCC=CC1Cl | 101.2 |
| C-C | [CH2]C=C (allyl radical) + ClC1[CH]CCC=C1 | 73.3 |
| C-Cl | C=CCC1[CH]C=CCC1 + [Cl] (chlorine atom) | 70.5 |
| C-H | [CH]=CCC1CCC=CC1Cl + [H] (hydrogen atom) | 111.4 |
| C-H | C=[C]CC1CCC=CC1Cl + [H] (hydrogen atom) | 107.6 |
| C-H | C=C[CH]C1CCC=CC1Cl + [H] (hydrogen atom) | 86.5 |
| C-H | C=CC[C]1CCC=CC1Cl + [H] (hydrogen atom) | 95.3 |
| C-H | C=CCC1[CH]CC=CC1Cl + [H] (hydrogen atom) | 99.2 |
| C-H | C=CCC1C[CH]C=CC1Cl + [H] (hydrogen atom) | 83.2 |
| C-H | C=CCC1CC[C]=CC1Cl + [H] (hydrogen atom) | 109.7 |
| C-H | C=CCC1CCC=[C]C1Cl + [H] (hydrogen atom) | 111.1 |
| C-H | C=CCC1CCC=C[C]1Cl + [H] (hydrogen atom) | 84.2 |